# Calculated torsional profiles (isolated molecules, the rest relaxed at each angle, atoms numbered as in the SMILES, hydrogens last, from a machine-learned potential, ±0.4 kJ/mol)

## CC[C@@H]1C=CC1

C1-C2-C3-C4 angle (degrees): torsional energy (kJ/mol)
0: 17.2
60: 5.4
120: 20.4
180: 0.2
240: 15.3
300: 1.0

## O=C1OCC[C@@H]1c1ccncc1

C5-C6-C7-C8 angle (degrees): torsional energy (kJ/mol)
0: 1.3
60: 2.4
120: 0.7
180: 1.3
240: 2.5
300: 0.7

## C[Si](C)(C)[C@@H]1CCCO1

C1-Si2-C5-C6 angle (degrees): torsional energy (kJ/mol)
0: 8.2
60: 0.0
120: 8.3
180: 0.0
240: 8.3
300: 0.0

## O=C/C=C/[SiH3]

O1-C2-C3-C4 angle (degrees): torsional energy (kJ/mol)
0: 8.1
60: 21.9
120: 20.3
180: 0.0
240: 20.3
300: 21.9